**Computed enthalpies of homolysis (gas phase, 298.15 K, machine-learned potential, ±2 kJ/mol)**

**C#CCCOC=C**

bond: radicals formed; enthalpy of homolysis (kJ/mol)
C-C: [C]#C + [CH2]COC=C; 525.9
C-C: C#C[CH2] + [CH2]OC=C; 325.5
C-O: C#CC[CH2] + C=C[O]; 279.8
C-O: C#CCC[O] + [CH]=C; 422.4
C-H: [C]#CCCOC=C + [H]; 558.2
C-H: C#C[CH]COC=C + [H]; 378.6
C-H: C#CC[CH]OC=C + [H]; 410.1
C-H: C#CCCO[C]=C + [H]; 459.8
C-H: [CH]=COCCC#C + [H]; 472.9

**C#CCCOC=CC#N**

C-C: [C]#C + [CH2]COC=CC#N; 525.0
C-C: C#C[CH2] + [CH2]OC=CC#N; 329.0
C-O: C#CC[CH2] + N#CC=C[O]; 278.4
C-O: C#CCC[O] + [CH]=CC#N; 438.4
C-C: [CH]=COCCC#C + [C]#N; 563.3
C-H: [C]#CCCOC=CC#N + [H]; 559.4
C-H: C#C[CH]COC=CC#N + [H]; 379.3
C-H: C#CC[CH]OC=CC#N + [H]; 413.7
C-H: C#CCCO[C]=CC#N + [H]; 466.6
C-H: C#CCCOC=[C]C#N + [H]; 452.5

**C#CCCOC=CC1CCC1**

C-C: [C]#C + [CH2]COC=CC1CCC1; 526.0
C-C: C#C[CH2] + [CH2]OC=CC1CCC1; 325.0
C-O: C#CC[CH2] + [O]C=CC1CCC1; 264.0
C-O: C#CCC[O] + [CH]=CC1CCC1; 420.6
C-C: [CH]=COCCC#C + [CH]1CCC1; 431.2
C-H: [C]#CCCOC=CC1CCC1 + [H]; 557.8
C-H: C#C[CH]COC=CC1CCC1 + [H]; 378.4
C-H: C#CC[CH]OC=CC1CCC1 + [H]; 408.8
C-H: C#CCCO[C]=CC1CCC1 + [H]; 457.9
C-H: C#CCCOC=[C]C1CCC1 + [H]; 459.3
C-H: C#CCCOC=C[C]1CCC1 + [H]; 359.6
C-H: C#CCCOC=CC1[CH]CC1 + [H]; 421.1
C-H: C#CCCOC=CC1C[CH]C1 + [H]; 420.0

**C#CCOC=CC(C)(C)C**

C-C: [C]#C + [CH2]OC=CC(C)(C)C; 502.5
C-O: C#C[CH2] + CC(C)(C)C=C[O]; 203.1
C-O: C#CC[O] + [CH]=CC(C)(C)C; 416.8
C-C: [CH]=COCC#C + C[C](C)C; 410.9
C-C: C#CCOC=C[C](C)C + [CH3]; 310.9
C-H: [C]#CCOC=CC(C)(C)C + [H]; 557.0
C-H: C#C[CH]OC=CC(C)(C)C + [H]; 361.5
C-H: C#CCO[C]=CC(C)(C)C + [H]; 455.1
C-H: C#CCOC=[C]C(C)(C)C + [H]; 455.8
C-H: C#CCOC=CC([CH2])(C)C + [H]; 429.5

**C(=COc1ccccc1)OCOc1ccccc1**

C-O: [CH]=COCOc1ccccc1 + [O]c1ccccc1; 330.6
C-O: [O]C=COCOc1ccccc1 + [c]1ccccc1; 304.4
C-O: [CH]=COc1ccccc1 + [O]COc1ccccc1; 417.9
C-O: [O]C=COc1ccccc1 + [CH2]Oc1ccccc1; 252.9
C-O: [CH2]OC=COc1ccccc1 + [O]c1ccccc1; 300.2
C-O: [O]COC=COc1ccccc1 + [c]1ccccc1; 428.2
C-H: [C](=COc1ccccc1)OCOc1ccccc1 + [H]; 460.2
C-H: [C](=COCOc1ccccc1)Oc1ccccc1 + [H]; 457.9
C-H: [c]1ccccc1OC=COCOc1ccccc1 + [H]; 475.8
C-H: [c]1cccc(OC=COCOc2ccccc2)c1 + [H]; 470.9
C-H: [c]1ccc(OC=COCOc2ccccc2)cc1 + [H]; 475.1
C-H: [CH](OC=COc1ccccc1)Oc1ccccc1 + [H]; 415.0
C-H: [c]1ccccc1OCOC=COc1ccccc1 + [H]; 479.1
C-H: [c]1cccc(OCOC=COc2ccccc2)c1 + [H]; 470.9
C-H: [c]1ccc(OCOC=COc2ccccc2)cc1 + [H]; 475.4

**C(=Cc1ccccc1)OCc1ccco1**

C-C: [CH]=COCc1ccco1 + [c]1ccccc1; 490.5
C-O: [CH]=Cc1ccccc1 + [O]Cc1ccco1; 418.6
C-O: [O]C=Cc1ccccc1 + [CH2]c1ccco1; 165.4
C-C: [CH2]OC=Cc1ccccc1 + [c]1ccco1; 452.7
C-H: [C](=Cc1ccccc1)OCc1ccco1 + [H]; 454.4
C-H: [C](=COCc1ccco1)c1ccccc1 + [H]; 433.7
C-H: [c]1ccccc1C=COCc1ccco1 + [H]; 468.7
C-H: [c]1cccc(C=COCc2ccco2)c1 + [H]; 470.3
C-H: [c]1ccc(C=COCc2ccco2)cc1 + [H]; 472.1
C-H: [CH](OC=Cc1ccccc1)c1ccco1 + [H]; 354.6
C-H: [c]1ccoc1COC=Cc1ccccc1 + [H]; 502.6
C-H: [c]1coc(COC=Cc2ccccc2)c1 + [H]; 502.3
C-H: [c]1ccc(COC=Cc2ccccc2)o1 + [H]; 501.4

**C(=Cc1ccncc1)OCc1ccccc1**

C-C: [CH]=COCc1ccccc1 + [c]1ccncc1; 491.5
C-O: [CH]=Cc1ccncc1 + [O]Cc1ccccc1; 422.3
C-O: [O]C=Cc1ccncc1 + [CH2]c1ccccc1; 196.0
C-C: [CH2]OC=Cc1ccncc1 + [c]1ccccc1; 422.6
C-H: [C](=Cc1ccncc1)OCc1ccccc1 + [H]; 453.6
C-H: [C](=COCc1ccccc1)c1ccncc1 + [H]; 437.3
C-H: [c]1cnccc1C=COCc1ccccc1 + [H]; 469.5
C-H: [c]1cc(C=COCc2ccccc2)ccn1 + [H]; 449.0
C-H: [CH](OC=Cc1ccncc1)c1ccccc1 + [H]; 355.5
C-H: [c]1ccccc1COC=Cc1ccncc1 + [H]; 471.0
C-H: [c]1cccc(COC=Cc2ccncc2)c1 + [H]; 471.6
C-H: [c]1ccc(COC=Cc2ccncc2)cc1 + [H]; 472.8

**C=C(C)C=COCC(=C)C**

C-C: C=[C]C=COCC(=C)C + [CH3]; 394.7
C-C: C=[C]C + [CH]=COCC(=C)C; 481.9
C-O: [CH]=CC(=C)C + C=C(C)C[O]; 420.3
C-O: C=C(C)C=C[O] + [CH2]C(=C)C; 183.8
C-C: [CH2]OC=CC(=C)C + C=[C]C; 405.0
C-C: C=[C]COC=CC(=C)C + [CH3]; 424.8
C-H: [CH]=C(C)C=COCC(=C)C + [H]; 471.7
C-H: [CH2]C(=C)C=COCC(=C)C + [H]; 380.2
C-H: C=C(C)[C]=COCC(=C)C + [H]; 438.4
C-H: C=C(C)C=[C]OCC(=C)C + [H]; 455.8
C-H: C=C(C)[CH]OC=CC(=C)C + [H]; 352.8
C-H: [CH]=C(C)COC=CC(=C)C + [H]; 469.8
C-H: [CH2]C(=C)COC=CC(=C)C + [H]; 372.7